Calculated enthalpies of homolysis (isolated molecules, 298.15 K, ±0.5 kcal/mol)

N#CC1CC(CO)CO1:

| bond | radicals formed | enthalpy of homolysis (kcal/mol) |
| --- | --- | --- |
| C-C | N#CC1C[CH]CO1 + [CH2]O | 85.4 |
| C-H | N#C[C]1CC(CO)CO1 + hydrogen atom ([H]) | 85.9 |
| C-O | [CH2]C1COC(C#N)C1 + hydroxyl radical ([OH]) | 94.7 |
| C-H | N#CC1CC([CH]O)CO1 + hydrogen atom ([H]) | 94.7 |
| C-H | N#CC1CC(CO)[CH]O1 + hydrogen atom ([H]) | 95.1 |
| C-H | N#CC1C[C](CO)CO1 + hydrogen atom ([H]) | 98.4 |
| C-H | N#CC1[CH]C(CO)CO1 + hydrogen atom ([H]) | 100.0 |
| O-H | N#CC1CC(C[O])CO1 + hydrogen atom ([H]) | 105.9 |
| C-C | [C]#N + OCC1C[CH]OC1 | 112.8 |

N#CC1CC(Cl)CO1:

| bond | radicals formed | enthalpy of homolysis (kcal/mol) |
| --- | --- | --- |
| C-Cl | N#CC1C[CH]CO1 + chlorine atom ([Cl]) | 81.8 |
| C-H | N#C[C]1CC(Cl)CO1 + hydrogen atom ([H]) | 85.4 |
| C-H | N#CC1CC(Cl)[CH]O1 + hydrogen atom ([H]) | 92.3 |
| C-H | N#CC1C[C](Cl)CO1 + hydrogen atom ([H]) | 96.8 |
| C-H | N#CC1[CH]C(Cl)CO1 + hydrogen atom ([H]) | 99.0 |
| C-C | [C]#N + ClC1C[CH]OC1 | 111.7 |

N#CC1CC(N)CO1:

| bond | radicals formed | enthalpy of homolysis (kcal/mol) |
| --- | --- | --- |
| C-H | N#C[C]1CC(N)CO1 + hydrogen atom ([H]) | 84.9 |
| C-N | N#CC1C[CH]CO1 + amino radical ([NH2]) | 85.0 |
| C-H | N#CC1C[C](N)CO1 + hydrogen atom ([H]) | 92.4 |
| C-H | N#CC1CC(N)[CH]O1 + hydrogen atom ([H]) | 95.1 |
| C-H | N#CC1[CH]C(N)CO1 + hydrogen atom ([H]) | 101.2 |
| N-H | N#CC1CC([NH])CO1 + hydrogen atom ([H]) | 101.8 |
| C-C | [C]#N + NC1C[CH]OC1 | 112.3 |